Computed geometry (gas phase, Å, at the energy minimum)

CC(=O)C[C@H](Cl)Br, C4H6BrClO:

Rotational constants (GHz): 1.737, 0.989, 0.715

13
CC(=O)C[C@H](Cl)Br
C -1.4933 -0.5136 -1.2507
C -0.5822 0.4090 -0.4941
O -0.8222 1.5834 -0.3335
C 0.6999 -0.2064 0.0455
C 1.2112 0.5325 1.2576
Cl 2.8638 0.0349 1.6450
Br 0.0380 0.2134 2.7712
H -2.2763 0.0538 -1.7428
H -1.9358 -1.2224 -0.5491
H -0.9268 -1.0931 -1.9799
H 1.4481 -0.1324 -0.7496
H 0.5689 -1.2640 0.2704
H 1.2067 1.6047 1.1100

CC(=O)C[C@H](Cl)C1CC1, C7H11ClO:

Rotational constants (GHz): 2.231, 0.843, 0.701

20
CC(=O)C[C@H](Cl)C1CC1
C 0.1544 -0.0221 -3.3418
C 0.8055 0.1543 -2.0017
O 1.9920 -0.0071 -1.8232
C -0.0876 0.5433 -0.8339
C 0.0234 -0.4680 0.2916
Cl -0.6504 -2.0427 -0.2900
C -0.6814 -0.0494 1.5394
C -0.2632 -0.6575 2.8416
C 0.0943 0.7703 2.5351
H -0.5868 -0.8190 -3.2671
H 0.8967 -0.2680 -4.0940
H -0.3780 0.8885 -3.6189
H -1.1281 0.6504 -1.1390
H 0.2666 1.5059 -0.4574
H 1.0745 -0.6686 0.4929
H -1.7306 0.1833 1.4163
H -1.0269 -0.8447 3.5797
H 0.5288 -1.3909 2.8070
H 1.1264 0.9894 2.3024
H -0.4298 1.5526 3.0610

CC(=O)C[C@H](Cl)C1CCC1, C8H13ClO:

Rotational constants (GHz): 1.987, 0.645, 0.544

23
CC(=O)C[C@H](Cl)C1CCC1
C 0.4328 0.9340 -3.6478
C -0.4793 0.6726 -2.4852
O -1.6008 1.1237 -2.4178
C 0.0602 -0.1866 -1.3526
C 0.0411 0.5695 -0.0378
Cl 1.2137 1.9394 -0.1338
C 0.3836 -0.2927 1.1461
C -0.6578 -1.3634 1.5558
C -0.3369 -1.0363 3.0307
C 0.2559 0.3105 2.5601
H 0.7753 -0.0103 -4.0725
H 1.3150 1.4641 -3.2857
H -0.0769 1.5236 -4.4028
H -0.6023 -1.0504 -1.2558
H 1.0689 -0.5421 -1.5614
H -0.9322 1.0394 0.0968
H 1.3684 -0.7423 1.0055
H -1.6654 -1.0424 1.2879
H -0.5037 -2.3824 1.2086
H 0.4373 -1.6946 3.4204
H -1.1659 -1.0078 3.7327
H -0.4932 1.1027 2.5709
H 1.1623 0.6718 3.0377